Computed conformers (isolated molecules, atoms numbered as in the SMILES, hydrogens last, from a machine-learned potential, ±0.4 kJ/mol)

O=Cc1cc(C(F)(F)F)on1:

conformer: shape | ΔE (kJ/mol)
- 1: O1-C2-C3-C4 0°; C4-C5-C6-F7 121° | 0.0
- 2: O1-C2-C3-C4 -179°; C4-C5-C6-F7 0° | 18.8

C#CN1CCC[C@H]([C@H](NC)n2ncnn2)C[C@H]1C(=O)OC[N+](=O)[O-]:

- 1: C6-C7-C8-N9 -180°; C7-C8-N9-C10 180°; C7-C8-N11-N12 62°; C16-C17-C18-O19 -15°; C17-C18-O20-C21 174° | 0.0
- 2: C6-C7-C8-N9 179°; C7-C8-N9-C10 -180°; C7-C8-N11-N12 -119°; C16-C17-C18-O19 -16°; C17-C18-O20-C21 172° | 2.6
- 3: C6-C7-C8-N9 48°; C7-C8-N9-C10 63°; C7-C8-N11-N12 -102°; C16-C17-C18-O19 109°; C17-C18-O20-C21 176° | 14.3
- 4: C6-C7-C8-N9 178°; C7-C8-N9-C10 168°; C7-C8-N11-N12 53°; C16-C17-C18-O19 -83°; C17-C18-O20-C21 -170° | 16.4
- 5: C6-C7-C8-N9 174°; C7-C8-N9-C10 167°; C7-C8-N11-N12 54°; C16-C17-C18-O19 -5°; C17-C18-O20-C21 175° | 19.9

C#CN1CCC[C@H]([C@H](NC)n2ncnn2)C[C@@H]1C(=O)OC[N+](=O)[O-]:

- 1: C6-C7-C8-N9 173°; C7-C8-N9-C10 176°; C7-C8-N11-N12 65°; C16-C17-C18-O19 -99°; C17-C18-O20-C21 -171° | 0.0
- 2: C6-C7-C8-N9 -69°; C7-C8-N9-C10 174°; C7-C8-N11-N12 85°; C16-C17-C18-O19 79°; C17-C18-O20-C21 171° | 4.9
- 3: C6-C7-C8-N9 173°; C7-C8-N9-C10 177°; C7-C8-N11-N12 64°; C16-C17-C18-O19 -110°; C17-C18-O20-C21 175° | 6.6
- 4: C6-C7-C8-N9 56°; C7-C8-N9-C10 172°; C7-C8-N11-N12 78°; C16-C17-C18-O19 -106°; C17-C18-O20-C21 179° | 11.1
- 5: C6-C7-C8-N9 52°; C7-C8-N9-C10 175°; C7-C8-N11-N12 79°; C16-C17-C18-O19 -118°; C17-C18-O20-C21 177° | 19.9

C#CN1CCC[C@H]([C@@H](NC)n2ncnn2)C[C@H]1C(=O)OC[N+](=O)[O-]:

- 1: C6-C7-C8-N9 51°; C7-C8-N9-C10 -179°; C7-C8-N11-N12 -67°; C16-C17-C18-O19 104°; C17-C18-O20-C21 173° | 0.0
- 2: C6-C7-C8-N9 63°; C7-C8-N9-C10 -177°; C7-C8-N11-N12 -68°; C16-C17-C18-O19 101°; C17-C18-O20-C21 170° | 10.7
- 3: C6-C7-C8-N9 60°; C7-C8-N9-C10 -179°; C7-C8-N11-N12 -67°; C16-C17-C18-O19 102°; C17-C18-O20-C21 179° | 12.2
- 4: C6-C7-C8-N9 53°; C7-C8-N9-C10 60°; C7-C8-N11-N12 -46°; C16-C17-C18-O19 101°; C17-C18-O20-C21 178° | 19.8
- 5: C6-C7-C8-N9 50°; C7-C8-N9-C10 63°; C7-C8-N11-N12 -47°; C16-C17-C18-O19 101°; C17-C18-O20-C21 176° | 20.7

C#CN1CCC[C@H]([C@@H](NC)n2ncnn2)C[C@@H]1C(=O)OC[N+](=O)[O-]:

- 1: C6-C7-C8-N9 62°; C7-C8-N9-C10 -179°; C7-C8-N11-N12 -60°; C16-C17-C18-O19 -16°; C17-C18-O20-C21 170° | 0.0
- 2: C6-C7-C8-N9 62°; C7-C8-N9-C10 -179°; C7-C8-N11-N12 -61°; C16-C17-C18-O19 -106°; C17-C18-O20-C21 178° | 1.0
- 3: C6-C7-C8-N9 177°; C7-C8-N9-C10 -173°; C7-C8-N11-N12 -73°; C16-C17-C18-O19 -110°; C17-C18-O20-C21 177° | 5.1
- 4: C6-C7-C8-N9 58°; C7-C8-N9-C10 42°; C7-C8-N11-N12 -49°; C16-C17-C18-O19 -104°; C17-C18-O20-C21 -171° | 13.6
- 5: C6-C7-C8-N9 51°; C7-C8-N9-C10 61°; C7-C8-N11-N12 145°; C16-C17-C18-O19 86°; C17-C18-O20-C21 173° | 20.4

CC(=O)Oc1nccc(N)n1:

- 1: C1-C2-O4-C5 -179°; C2-O4-C5-N6 -95°; C8-C9-N10-H17 20° | 0.0
- 2: C1-C2-O4-C5 -179°; C2-O4-C5-N6 89°; C8-C9-N10-H17 169° | 0.7
- 3: C1-C2-O4-C5 -32°; C2-O4-C5-N6 -37°; C8-C9-N10-H17 -168° | 12.0
- 4: C1-C2-O4-C5 30°; C2-O4-C5-N6 -139°; C8-C9-N10-H17 -19° | 14.1
- 5: C1-C2-O4-C5 -29°; C2-O4-C5-N6 135°; C8-C9-N10-H17 -171° | 15.3